## Computed tautomeric equilibria (isolated molecules, 298.15 K, machine-learned potential, ±0.5 kcal/mol)

tautomer A,tautomer B,ΔH (A to B) (kcal/mol),ΔG (A to B) (kcal/mol)
CC(=O)NN1CCC(C=O)C1,CC(=O)NN1CCC(=CO)C1,8.1,8.1
CC(=O)NN1CCC(C=O)C1,C=C(O)NN1CCC(=CO)C1,29.0,29.8
CC(=O)NN1CCC(C=O)C1,CC(O)=NN1CCC(=CO)C1,11.3,11.9
CC(=O)NN1CCC(C=O)C1,CC(O)=NN1CCC(C=O)C1,3.8,4.5
CC(=O)NN1CCC(Cc2ccccc2)C1,C=C(O)NN1CCC(Cc2ccccc2)C1,21.7,22.5
CC(=O)NN1CCC(Cc2ccccc2)C1,CC(O)=NN1CCC(Cc2ccccc2)C1,4.0,4.7
CC(=O)NN1CCC(Cl)C1,C=C(O)NN1CCC(Cl)C1,24.0,24.3
CC(=O)NN1CCC(Cl)C1,CC(O)=NN1CCC(Cl)C1,4.5,5.1
CC(=O)NN1CCC(N(C)C)C1,CC(O)=NN1CCC(N(C)C)C1,4.1,4.5
CC(=O)NN1CCC(N(C)C)C1,C=C(O)NN1CCC(N(C)C)C1,21.5,22.1